# Reaction energies (calculated, gas phase, 298.15 K, ±3 kJ/mol)

{"reaction": "CC(=O)Oc1ncc(O)cn1 + water (O) → acetic acid (CC(=O)O) + Oc1cnc(O)nc1", "type": "hydrolysis of the C(=O)-O bond", "heat_of_reaction_kj_per_mol": -27.1}
{"reaction": "CC(=O)Oc1ncc(O)cn1 + methane (C) → ethane (CC) + O=COc1ncc(O)cn1", "type": "exchange of groups with methane", "heat_of_reaction_kj_per_mol": 44.4}
{"reaction": "CC(=O)Oc1ncc(O)cn1 + nitric acid (O[N+](=O)[O-]) → CC(=O)Oc1ncc(O)c([N+](=O)[O-])n1 + water (O)", "type": "nitration of the aromatic ring with nitric acid", "heat_of_reaction_kj_per_mol": -124.8}
{"reaction": "CC(=O)Oc1ncc(O)cn1 + chlorine (ClCl) → CC(=O)Oc1ncc(O)c(Cl)n1 + hydrogen chloride (Cl)", "type": "chlorination of the aromatic ring", "heat_of_reaction_kj_per_mol": -134.3}
{"reaction": "CC(=O)Oc1ncc(O)cn1 + chlorine (ClCl) → O=C(CCl)Oc1ncc(O)cn1 + hydrogen chloride (Cl)", "type": "chlorination of a saturated carbon", "heat_of_reaction_kj_per_mol": -94.5}
{"reaction": "NS(=O)(=O)c1cncs1 + chlorine (ClCl) → NS(=O)(=O)c1scnc1Cl + hydrogen chloride (Cl)", "type": "chlorination of the aromatic ring", "heat_of_reaction_kj_per_mol": -111.8}
{"reaction": "NS(=O)(=O)c1cncs1 + nitric acid (O[N+](=O)[O-]) → NS(=O)(=O)c1scnc1[N+](=O)[O-] + water (O)", "type": "nitration of the aromatic ring with nitric acid", "heat_of_reaction_kj_per_mol": -97.4}
{"reaction": "NS(=O)(=O)c1cncs1 + chlorine (ClCl) → NS(=O)(=O)c1cnc(Cl)s1 + hydrogen chloride (Cl)", "type": "chlorination of the aromatic ring", "heat_of_reaction_kj_per_mol": -110.7}
{"reaction": "NS(=O)(=O)c1cncs1 + nitric acid (O[N+](=O)[O-]) → NS(=O)(=O)c1cnc([N+](=O)[O-])s1 + water (O)", "type": "nitration of the aromatic ring with nitric acid", "heat_of_reaction_kj_per_mol": -91.1}
{"reaction": "CC(C)CN(C)C(=O)C[N+](=O)[O-] + methane (C) → isobutane (CC(C)C) + CN(C)C(=O)C[N+](=O)[O-]", "type": "exchange of groups with methane", "heat_of_reaction_kj_per_mol": 17.3}
{"reaction": "CC(C)CN(C)C(=O)C[N+](=O)[O-] + chlorine (ClCl) → CC(C)C(Cl)N(C)C(=O)C[N+](=O)[O-] + hydrogen chloride (Cl)", "type": "chlorination of a saturated carbon", "heat_of_reaction_kj_per_mol": -130.8}
{"reaction": "CC(C)CN(C)C(=O)C[N+](=O)[O-] + 3 hydrogen ([H][H]) → CC(C)CN(C)C(=O)CN + 2 water (O)", "type": "reduction of the nitro group with hydrogen", "heat_of_reaction_kj_per_mol": -452.6}
{"reaction": "CC(C)CN(C)C(=O)C[N+](=O)[O-] + chlorine (ClCl) → CN(CC(C)(C)Cl)C(=O)C[N+](=O)[O-] + hydrogen chloride (Cl)", "type": "chlorination of a saturated carbon", "heat_of_reaction_kj_per_mol": -139.7}
{"reaction": "CC(C)CN(C)C(=O)C[N+](=O)[O-] + methane (C) → ethane (CC) + CCCN(C)C(=O)C[N+](=O)[O-]", "type": "exchange of groups with methane", "heat_of_reaction_kj_per_mol": 14.4}
{"reaction": "CC(C)CN(C)C(=O)C[N+](=O)[O-] + water (O) → CNCC(C)C + O=C(O)C[N+](=O)[O-]", "type": "hydrolysis of the C(=O)-N bond", "heat_of_reaction_kj_per_mol": 35.7}